# Vibrations (computed, isolated molecules, harmonic)

## N#C[C@@H]1NC(=O)[C@H]1CCl, C5H5ClN2O

Frequencies (harmonic, cm-1): 68, 87, 121, 155, 208, 263, 353, 448, 475, 522, 572, 701, 719, 757, 810, 953, 984, 1002, 1058, 1113, 1163, 1171, 1232, 1276, 1305, 1343, 1383, 1394, 1483, 1881, 2293, 3092, 3094, 3104, 3159, 3625
Zero-point energy: 259.4 kJ/mol
Entropy at 298.15 K (vibrations below 60 cm^-1 counted as 60): 390.5 J/(mol K)
Rotational constants (GHz): 2.009, 1.016, 0.793

## OB(O)[C@@H]1CCC[C@@H](OC(F)(F)F)C1, C7H12BF3O3

Frequencies (harmonic, cm-1): 11, 26, 55, 63, 108, 160, 223, 258, 279, 297, 343, 402, 437, 450, 453, 470, 506, 524, 530, 620, 631, 650, 674, 685, 764, 827, 864, 880, 896, 933, 948, 998, 1012, 1030, 1057, 1070, 1077, 1114, 1120, 1156, 1180, 1208, 1232, 1263, 1280, 1291, 1313, 1332, 1341, 1367, 1372, 1386, 1392, 1414, 1428, 1442, 1491, 1500, 1500, 1515, 2997, 3016, 3018, 3036, 3039, 3054, 3075, 3084, 3100, 3111, 3846, 3890
Zero-point energy: 539.0 kJ/mol
Entropy at 298.15 K (vibrations below 60 cm^-1 counted as 60): 482.3 J/(mol K)
Rotational constants (GHz): 1.185, 0.409, 0.353